**Deprotonation enthalpies of O=CC(=O)CCl (computed, gas phase, 298.15 K, from a machine-learned potential, ±0.018 eV)**

{"ion_formed": "O=CC(=O)[CH-]Cl", "atom": "C", "deprotonation_enthalpy_ev": 14.769}